A distorted molecule: computed positions (Å) and forces (eV/Å, ±0.009); atoms in the order of the SMILES, hydrogens last

**NC[C@@H](Oc1ccccc1)c1ccccc1**

Energy above the relaxed shape: 1.058 eV

31
positions, forces
N 1.508 -2.132 -2.622 0.044 0.024 0.024
C 0.911 -0.820 -2.455 0.003 0.008 0.012
C 0.176 -0.599 -1.133 0.011 -0.038 -0.055
O 1.159 -0.787 -0.124 0.024 0.001 -0.002
C 0.745 -0.966 1.164 -0.246 0.094 -0.353
C 1.758 -1.230 2.085 -0.072 -0.014 0.114
C 1.444 -1.437 3.419 0.040 -0.005 0.019
C 0.120 -1.384 3.850 0.098 0.016 -0.087
C -0.881 -1.115 2.928 -0.329 0.063 -0.175
C -0.582 -0.902 1.582 -3.121 0.862 -2.557
C -0.447 0.773 -1.088 0.019 0.054 -0.044
C 0.258 1.863 -0.584 -0.002 -0.047 -0.006
C -0.308 3.133 -0.609 0.006 0.034 0.008
C -1.578 3.325 -1.142 0.002 0.016 0.001
C -2.285 2.240 -1.648 -0.005 -0.022 0.004
C -1.721 0.970 -1.617 0.023 -0.001 -0.009
H 2.106 -2.333 -1.831 -0.022 0.002 -0.027
H 0.793 -2.847 -2.639 -0.020 -0.019 0.006
H 0.210 -0.637 -3.269 0.001 0.001 -0.003
H 1.694 -0.063 -2.528 0.011 -0.006 -0.009
H -0.600 -1.365 -1.026 0.024 0.019 -0.016
H 2.779 -1.271 1.735 -0.006 0.005 -0.020
H 2.237 -1.642 4.125 -0.018 0.001 -0.013
H -0.124 -1.545 4.889 -0.025 0.001 0.017
H -1.912 -1.061 3.249 0.034 -0.010 0.008
H -1.614 -0.600 0.683 3.549 -1.032 3.177
H 1.241 1.709 -0.162 -0.005 0.006 -0.002
H 0.243 3.973 -0.210 -0.009 -0.011 -0.004
H -2.015 4.313 -1.160 0.000 -0.001 0.003
H -3.274 2.380 -2.060 -0.006 0.003 -0.001
H -2.277 0.123 -2.003 -0.004 -0.001 -0.007

Bond to hydrogen, length, relaxed length, force on H away from its neighbour:
N1–H17 1.012 1.012 -0.035
N1–H18 1.011 1.011 0.027
C2–H19 1.090 1.090 0.002
C2–H20 1.092 1.092 0.004
C3–H21 1.096 1.096 -0.032
C6–H22 1.080 1.080 0.001
C7–H23 1.081 1.081 -0.022
C8–H24 1.079 1.079 0.022
C9–H25 1.081 1.081 -0.031
C10–H26 1.402 1.078 -4.873
C12–H27 1.081 1.081 -0.006
C13–H28 1.081 1.081 -0.015
C14–H29 1.080 1.080 -0.001
C15–H30 1.080 1.080 0.006
C16–H31 1.084 1.084 0.005